# Computed proton affinities (isolated molecules, 298.15 K, from a machine-learned potential, ±0.02 eV)

## O=C(O)c1cc(Cl)[nH]n1

ion formed: atom, proton affinity (eV)
O=C(O)c1cc(Cl)[nH][nH+]1: N, 8.934
OC(=[OH+])c1cc(Cl)[nH]n1: O, 8.678
O=C([OH2+])c1cc(Cl)[nH]n1: O, 7.804

## [N-]=[N+]=NC(=O)Cc1cccs1

[N-]=[N+]=NC(=[OH+])Cc1cccs1: O, 8.712

## Nc1nc2c(s1)OCN2C=NO

Nc1nc2c(s1)OCN2C=[NH+]O: N, 9.773
Nc1[nH+]c2c(s1)OCN2C=NO: N, 9.549
[NH3+]c1nc2c(s1)OCN2C=NO: N, 8.669

## CC(C)(C)c1cc(F)nc(C(C)(C)C)n1

CC(C)(C)c1cc(F)nc(C(C)(C)C)[nH+]1: N, 9.793
CC(C)(C)c1cc(F)[nH+]c(C(C)(C)C)n1: N, 9.487

## CC(=O)C=CS(C)=O

CC(=O)C=CS(C)=[OH+]: O, 9.309
CC(=[OH+])C=CS(C)=O: O, 8.608

## COCC=CN(C)CCOC

COCC=C[NH+](C)CCOC: N, 10.147

## CSCC(=O)OCC(N)=O

CSCC(=O)OCC(N)=[OH+]: O, 9.192
C[SH+]CC(=O)OCC(N)=O: S, 8.873

## CC(N)C(=O)OCCc1ccccc1

CC([NH3+])C(=O)OCCc1ccccc1: N, 9.781
CC(N)C(=[OH+])OCCc1ccccc1: O, 9.410

## C=CC1=CC(=O)C=CC1=O

C=CC1=CC(=[OH+])C=CC1=O: O, 8.598
C=CC1=CC(=O)C=CC1=[OH+]: O, 8.421

## CSc1ccc(CO)cc1

C[SH+]c1ccc(CO)cc1: S, 8.823

## O=C(NCF)NCCO

OCCNC(=[OH+])NCF: O, 9.538